Computed conformers (gas phase, atoms numbered as in the SMILES, hydrogens last, machine-learned potential, ±0.1 kcal/mol)

COC(=O)c1ccc(C2CC2)nc1:

{"conformer": "1", "shape": "C1-O2-C3-O4 0°; O2-C3-C5-C6 1°; C7-C8-C9-C10 -147°", "delta_e_kcal_per_mol": 0.00}
{"conformer": "2", "shape": "C1-O2-C3-O4 0°; O2-C3-C5-C6 -180°; C7-C8-C9-C10 35°", "delta_e_kcal_per_mol": 1.54}
{"conformer": "3", "shape": "C1-O2-C3-O4 0°; O2-C3-C5-C6 0°; C7-C8-C9-C10 -34°", "delta_e_kcal_per_mol": 1.86}
{"conformer": "4", "shape": "C1-O2-C3-O4 0°; O2-C3-C5-C6 179°; C7-C8-C9-C10 -120°", "delta_e_kcal_per_mol": 3.86}

COC(=O)c1ccc(C=O)nc1:

{"conformer": "1", "shape": "C1-O2-C3-O4 0°; O2-C3-C5-C6 -180°; C7-C8-C9-O10 0°", "delta_e_kcal_per_mol": 0.00}
{"conformer": "2", "shape": "C1-O2-C3-O4 0°; O2-C3-C5-C6 0°; C7-C8-C9-O10 1°", "delta_e_kcal_per_mol": 0.20}
{"conformer": "3", "shape": "C1-O2-C3-O4 0°; O2-C3-C5-C6 180°; C7-C8-C9-O10 -180°", "delta_e_kcal_per_mol": 4.33}

COC(=O)c1ccc(F)cn1:

{"conformer": "1", "shape": "C1-O2-C3-O4 0°; O2-C3-C5-C6 180°", "delta_e_kcal_per_mol": 0.00}
{"conformer": "2", "shape": "C1-O2-C3-O4 0°; O2-C3-C5-C6 0°", "delta_e_kcal_per_mol": 1.35}
{"conformer": "3", "shape": "C1-O2-C3-O4 165°; O2-C3-C5-C6 150°", "delta_e_kcal_per_mol": 7.73}

COC(=O)c1ccc(OC(C)=O)nc1:

{"conformer": "1", "shape": "C1-O2-C3-O4 0°; O2-C3-C5-C6 -179°; C7-C8-O9-C10 76°; C8-O9-C10-C11 178°", "delta_e_kcal_per_mol": 0.00}
{"conformer": "2", "shape": "C1-O2-C3-O4 0°; O2-C3-C5-C6 1°; C7-C8-O9-C10 -107°; C8-O9-C10-C11 -171°", "delta_e_kcal_per_mol": 0.24}
{"conformer": "3", "shape": "C1-O2-C3-O4 0°; O2-C3-C5-C6 0°; C7-C8-O9-C10 -71°; C8-O9-C10-C11 -179°", "delta_e_kcal_per_mol": 0.25}
{"conformer": "4", "shape": "C1-O2-C3-O4 0°; O2-C3-C5-C6 -180°; C7-C8-O9-C10 144°; C8-O9-C10-C11 -28°", "delta_e_kcal_per_mol": 2.39}

COC(=O)c1ccc(OC)cn1:

{"conformer": "1", "shape": "C1-O2-C3-O4 0°; O2-C3-C5-C6 180°; C7-C8-O9-C10 0°", "delta_e_kcal_per_mol": 0.00}
{"conformer": "2", "shape": "C1-O2-C3-O4 0°; O2-C3-C5-C6 -180°; C7-C8-O9-C10 180°", "delta_e_kcal_per_mol": 0.12}
{"conformer": "3", "shape": "C1-O2-C3-O4 0°; O2-C3-C5-C6 0°; C7-C8-O9-C10 0°", "delta_e_kcal_per_mol": 1.33}
{"conformer": "4", "shape": "C1-O2-C3-O4 0°; O2-C3-C5-C6 0°; C7-C8-O9-C10 -179°", "delta_e_kcal_per_mol": 1.39}

COC(=O)c1ccc([N+](=O)[O-])cn1:

{"conformer": "1", "shape": "C1-O2-C3-O4 0°; O2-C3-C5-C6 180°; C7-C8-N9-O10 -179°", "delta_e_kcal_per_mol": 0.00}
{"conformer": "2", "shape": "C1-O2-C3-O4 0°; O2-C3-C5-C6 1°; C7-C8-N9-O10 0°", "delta_e_kcal_per_mol": 1.39}
{"conformer": "3", "shape": "C1-O2-C3-O4 -166°; O2-C3-C5-C6 -148°; C7-C8-N9-O10 180°", "delta_e_kcal_per_mol": 7.83}